Geometry and vibrations (calculated, isolated molecules, Å, at the energy minimum):

**O[C@H]1CO[C@H](C(F)(F)F)C1, C5H7F3O2**

Vibrational wavenumbers, cm⁻¹: 64, 84, 137, 200, 256, 327, 351, 398, 428, 452, 533, 580, 675, 735, 783, 826, 879, 911, 957, 971, 999, 1085, 1105, 1135, 1171, 1207, 1226, 1236, 1282, 1303, 1317, 1326, 1353, 1381, 1431, 1437, 1492, 1520, 3046, 3085, 3089, 3124, 3144, 3155, 3811
Zero-point energy: 335.0 kJ/mol
Entropy at 298.15 K (vibrations below 60 cm^-1 counted as 60): 391.5 J/(mol K)
Rotational constants (GHz): 2.803, 0.886, 0.828

17
O[C@H]1CO[C@H](C(F)(F)F)C1 C5H7F3O2
C -2.040 -0.173 -0.360
C -0.725 -0.520 0.312
H 1.932 1.480 0.039
H 0.709 0.425 -1.819
C 1.425 0.537 0.224
O 2.263 -0.207 1.089
H 1.958 -0.790 -1.429
F -2.845 0.467 0.498
O 0.123 -1.176 -0.617
F -2.682 -1.259 -0.783
H 0.055 0.796 1.890
F -1.862 0.627 -1.419
C 0.024 0.729 0.807
H -0.963 -1.223 1.110
H -0.432 1.635 0.412
H 1.949 -1.115 1.092
C 1.111 -0.231 -1.044

**O[C@H]1CO[C@@H](C(F)(F)F)C1, C5H7F3O2**

Vibrational wavenumbers, cm⁻¹: 68, 82, 156, 203, 252, 343, 364, 398, 407, 435, 532, 578, 672, 726, 791, 811, 874, 901, 977, 990, 1024, 1072, 1118, 1126, 1174, 1208, 1225, 1244, 1268, 1311, 1323, 1331, 1343, 1384, 1444, 1447, 1492, 1515, 3018, 3049, 3089, 3119, 3146, 3148, 3814
Zero-point energy: 334.9 kJ/mol
Entropy at 298.15 K (vibrations below 60 cm^-1 counted as 60): 389.7 J/(mol K)
Rotational constants (GHz): 2.381, 1.018, 0.947

17
O[C@H]1CO[C@@H](C(F)(F)F)C1 C5H7F3O2
C 0.659 -0.629 -0.425
H -2.454 -0.713 0.335
F 2.424 0.462 -1.510
F 0.448 1.272 -1.821
H 1.182 -0.350 1.658
O -1.318 1.601 0.635
C 1.135 0.133 -1.644
H -1.255 -1.701 1.215
H 1.289 -1.518 -0.351
C -1.401 -0.828 0.572
C 0.691 0.209 0.865
H -0.972 0.478 2.261
H -1.163 1.584 -0.314
F 1.011 -0.583 -2.757
H 1.205 1.159 0.746
C -0.792 0.415 1.191
O -0.690 -0.992 -0.656